# Proton affinities, calculated (gas phase, 298.15 K, ±0.5 kcal/mol)

## CC(=O)C(=S)Cc1ccc([N+](=O)[O-])cc1

| ion formed | atom | proton affinity (kcal/mol) |
| --- | --- | --- |
| CC(=[OH+])C(=S)Cc1ccc([N+](=O)[O-])cc1 | O | 191.7 |
| CC(=O)C(=[SH+])Cc1ccc([N+](=O)[O-])cc1 | S | 190.9 |

## CC(=O)CC(=S)CC(=O)O

| ion formed | atom | proton affinity (kcal/mol) |
| --- | --- | --- |
| CC(=[OH+])CC(=S)CC(=O)O | O | 208.7 |
| CC(=O)CC(=S)CC(O)=[OH+] | O | 207.5 |
| CC(=O)CC(=[SH+])CC(=O)O | S | 204.1 |

## CC(=O)CC(=S)CO

| ion formed | atom | proton affinity (kcal/mol) |
| --- | --- | --- |
| CC(=[OH+])CC(=S)CO | O | 204.4 |
| CC(=O)CC(=[SH+])CO | S | 203.5 |

## CC(=O)CC(=S)S(C)(=O)=O

| ion formed | atom | proton affinity (kcal/mol) |
| --- | --- | --- |
| CC(=[OH+])CC(=S)S(C)(=O)=O | O | 204.7 |
| CC(=O)CC(=[SH+])S(C)(=O)=O | S | 188.9 |

## CC(=O)CC(=S)[Si](C)(C)C

| ion formed | atom | proton affinity (kcal/mol) |
| --- | --- | --- |
| CC(=O)CC(=[SH+])[Si](C)(C)C | S | 209.7 |
| CC(=[OH+])CC(=S)[Si](C)(C)C | O | 209.2 |

## CC(=O)CC(=S)c1ccncc1

| ion formed | atom | proton affinity (kcal/mol) |
| --- | --- | --- |
| CC(=O)CC(=S)c1cc[nH+]cc1 | N | 224.5 |
| CC(=O)CC(=[SH+])c1ccncc1 | S | 204.0 |
| CC(=[OH+])CC(=S)c1ccncc1 | O | 203.8 |

## CC(=O)CCC(=S)NC(C)=O

| ion formed | atom | proton affinity (kcal/mol) |
| --- | --- | --- |
| CC(=O)CCC(=S)NC(C)=[OH+] | O | 220.2 |
| CC(=O)CCC(=[SH+])NC(C)=O | S | 220.2 |
| CC(=O)NC(=S)CCC(C)=[OH+] | O | 210.4 |

## CC(=O)NC(=S)Cc1ccco1

| ion formed | atom | proton affinity (kcal/mol) |
| --- | --- | --- |
| CC(=O)NC(=[SH+])Cc1ccco1 | S | 215.6 |
| CC(=[OH+])NC(=S)Cc1ccco1 | O | 205.3 |

## CC(=O)NCC(=S)C(F)(F)F

| ion formed | atom | proton affinity (kcal/mol) |
| --- | --- | --- |
| CC(=[OH+])NCC(=S)C(F)(F)F | O | 209.1 |

## CC(=O)NCC(=S)c1ccc(C#N)cc1

| ion formed | atom | proton affinity (kcal/mol) |
| --- | --- | --- |
| CC(=[OH+])NCC(=S)c1ccc(C#N)cc1 | O | 213.7 |
| CC(=O)NCC(=S)c1ccc(C#[NH+])cc1 | N | 195.9 |

## CC(=O)NCC=S

| ion formed | atom | proton affinity (kcal/mol) |
| --- | --- | --- |
| CC(=[OH+])NCC=S | O | 213.1 |
| CC(=O)NCC=[SH+] | S | 194.2 |

## CC(=O)OC(=S)CC(C)(C)C

| ion formed | atom | proton affinity (kcal/mol) |
| --- | --- | --- |
| CC(=O)OC(=[SH+])CC(C)(C)C | S | 207.5 |
| CC(=[OH+])OC(=S)CC(C)(C)C | O | 202.3 |